A distorted molecule, computed positions (Å) and forces (eV/Å, ±0.009). Atoms in the order of the SMILES, hydrogens last

## CC(=O)N[C@H]1C=C[C@H](O)C=C1

Energy above the relaxed shape: 8.320 eV

22
positions, forces
C -2.101 2.711 -0.896 -2.036 6.630 -0.973
C -0.649 2.163 -0.763 -8.358 4.998 -2.858
O 0.110 2.938 -1.197 5.377 1.528 -0.070
N -0.789 0.924 -0.664 -2.718 -4.871 1.282
C 0.381 0.267 -0.530 3.425 -6.425 3.892
C 0.730 0.188 1.022 2.478 -1.852 -1.230
C 1.260 -0.928 1.677 -5.727 2.785 -6.206
C 0.936 -2.362 1.077 -3.568 9.658 6.782
O 1.993 -2.836 1.415 14.125 -8.676 1.548
C 0.468 -2.223 -0.112 -2.064 -3.646 -13.174
C 0.375 -1.191 -0.977 -1.006 0.557 2.337
H -2.144 3.510 -1.892 0.829 -2.126 2.551
H -2.253 3.534 -0.072 0.112 -1.561 -1.204
H -3.112 2.330 -1.129 0.744 -1.392 0.863
H -1.744 0.583 -0.250 3.028 0.575 -1.104
H 1.229 0.614 -1.071 0.208 1.547 -0.386
H 0.911 1.143 1.399 -0.019 1.612 0.985
H 1.267 -0.910 2.659 0.979 0.055 4.719
H 0.197 -2.669 1.714 -2.182 -1.462 1.833
H 2.890 -2.496 1.044 -3.019 -0.577 0.558
H 0.452 -3.415 -0.734 -0.206 3.337 1.626
H 0.072 -1.303 -1.961 -0.399 -0.696 -1.773